Conformers, computed (gas phase, atoms numbered as in the SMILES, hydrogens last, ±0.4 kJ/mol)

**OCC/C(O)=C\c1ccc(F)cc1**

conformer  shape                                                                                                                      ΔE (kJ/mol)
1          H14-O1-C2-C3 171°; O1-C2-C3-C4 -69°; C2-C3-C4-O5 51°; C3-C4-O5-H19 -10°; C4-C6-C7-C8 136°; hydrogen bond O5-H···O1 1.86 Å  0.0
2          H14-O1-C2-C3 -66°; O1-C2-C3-C4 62°; C2-C3-C4-O5 67°; C3-C4-O5-H19 -180°; C4-C6-C7-C8 43°                                   2.0
3          H14-O1-C2-C3 -45°; O1-C2-C3-C4 71°; C2-C3-C4-O5 -67°; C3-C4-O5-H19 178°; C4-C6-C7-C8 -46°                                  4.4
4          H14-O1-C2-C3 -57°; O1-C2-C3-C4 62°; C2-C3-C4-O5 66°; C3-C4-O5-H19 -179°; C4-C6-C7-C8 95°                                   10.8

**OCC/C(O)=C\c1ccncc1**

conformer  shape                                                                                                                      ΔE (kJ/mol)
1          H13-O1-C2-C3 -173°; O1-C2-C3-C4 69°; C2-C3-C4-O5 -47°; C3-C4-O5-H18 7°; C4-C6-C7-C8 -142°; hydrogen bond O5-H···O1 1.85 Å  0.0
2          H13-O1-C2-C3 74°; O1-C2-C3-C4 66°; C2-C3-C4-O5 -45°; C3-C4-O5-H18 10°; C4-C6-C7-C8 39°; hydrogen bond O5-H···O1 1.85 Å     2.0
3          H13-O1-C2-C3 -66°; O1-C2-C3-C4 63°; C2-C3-C4-O5 70°; C3-C4-O5-H18 -179°; C4-C6-C7-C8 40°                                   3.7
4          H13-O1-C2-C3 -174°; O1-C2-C3-C4 68°; C2-C3-C4-O5 66°; C3-C4-O5-H18 -178°; C4-C6-C7-C8 41°                                  5.6

**OCC/C=C(\O)CB(O)O**

conformer  shape                                                                                                                      ΔE (kJ/mol)
1          H11-O1-C2-C3 -43°; O1-C2-C3-C4 -53°; C2-C3-C4-C5 84°; C4-C5-O6-H17 173°; C4-C5-C7-B8 93°; hydrogen bond O10-H···O1 1.96 Å  0.0
2          H11-O1-C2-C3 -179°; O1-C2-C3-C4 178°; C2-C3-C4-C5 104°; C4-C5-O6-H17 -2°; C4-C5-C7-B8 -120°                                9.8
3          H11-O1-C2-C3 -178°; O1-C2-C3-C4 -175°; C2-C3-C4-C5 -116°; C4-C5-O6-H17 153°; C4-C5-C7-B8 111°                              21.0
4          H11-O1-C2-C3 175°; O1-C2-C3-C4 48°; C2-C3-C4-C5 64°; C4-C5-O6-H17 178°; C4-C5-C7-B8 89°; hydrogen bond O10-H···O1 2.06 Å   22.4

**OCC/C=C(/O)CC(F)(F)F**

conformer  shape                                                                                     ΔE (kJ/mol)
1          H12-O1-C2-C3 -63°; O1-C2-C3-C4 68°; C2-C3-C4-C5 -97°; C4-C5-O6-H18 -2°; C4-C5-C7-C8 121°  0.0
2          H12-O1-C2-C3 -175°; O1-C2-C3-C4 62°; C2-C3-C4-C5 118°; C4-C5-O6-H18 4°; C4-C5-C7-C8 -90°  1.5
3          H12-O1-C2-C3 -178°; O1-C2-C3-C4 61°; C2-C3-C4-C5 126°; C4-C5-O6-H18 -4°; C4-C5-C7-C8 89°  3.6
4          H12-O1-C2-C3 79°; O1-C2-C3-C4 -60°; C2-C3-C4-C5 -113°; C4-C5-O6-H18 -3°; C4-C5-C7-C8 91°  3.9
5          H12-O1-C2-C3 -65°; O1-C2-C3-C4 179°; C2-C3-C4-C5 114°; C4-C5-O6-H18 5°; C4-C5-C7-C8 -92°  4.9

**OCC/C=C(\O)CC(F)(F)F**

conformer  shape                                                                                                                       ΔE (kJ/mol)
1          H12-O1-C2-C3 160°; O1-C2-C3-C4 -72°; C2-C3-C4-C5 74°; C4-C5-O6-H18 -26°; C4-C5-C7-C8 98°; hydrogen bond O6-H···O1 1.81 Å    0.0
2          H12-O1-C2-C3 165°; O1-C2-C3-C4 -72°; C2-C3-C4-C5 74°; C4-C5-O6-H18 -22°; C4-C5-C7-C8 -103°; hydrogen bond O6-H···O1 1.81 Å  2.8
3          H12-O1-C2-C3 59°; O1-C2-C3-C4 70°; C2-C3-C4-C5 -25°; C4-C5-O6-H18 -11°; C4-C5-C7-C8 100°; hydrogen bond O6-H···O1 1.72 Å    5.6
4          H12-O1-C2-C3 -73°; O1-C2-C3-C4 -75°; C2-C3-C4-C5 50°; C4-C5-O6-H18 -12°; C4-C5-C7-C8 97°; hydrogen bond O6-H···O1 1.74 Å    5.7
5          H12-O1-C2-C3 -66°; O1-C2-C3-C4 -73°; C2-C3-C4-C5 36°; C4-C5-O6-H18 -1°; C4-C5-C7-C8 95°; hydrogen bond O6-H···O1 1.72 Å     5.9

**OCC/C=C(\O)CCCO**

conformer  shape                                                                                                                       ΔE (kJ/mol)
1          H11-O1-C2-C3 164°; O1-C2-C3-C4 -72°; C2-C3-C4-C5 75°; C4-C5-O6-H17 -25°; C4-C5-C7-C8 98°; hydrogen bond O6-H···O1 1.81 Å    0.0
2          H11-O1-C2-C3 167°; O1-C2-C3-C4 -71°; C2-C3-C4-C5 77°; C4-C5-O6-H17 -24°; C4-C5-C7-C8 117°; hydrogen bond O6-H···O1 1.84 Å   7.0
3          H11-O1-C2-C3 81°; O1-C2-C3-C4 -60°; C2-C3-C4-C5 82°; C4-C5-O6-H17 -21°; C4-C5-C7-C8 -115°; hydrogen bond O6-H···O1 2.05 Å   7.1
4          H11-O1-C2-C3 161°; O1-C2-C3-C4 -73°; C2-C3-C4-C5 73°; C4-C5-O6-H17 -23°; C4-C5-C7-C8 -120°; hydrogen bond O6-H···O1 1.82 Å  8.0
5          H11-O1-C2-C3 161°; O1-C2-C3-C4 -71°; C2-C3-C4-C5 77°; C4-C5-O6-H17 -25°; C4-C5-C7-C8 118°; hydrogen bond O6-H···O1 1.84 Å   9.0